Calculated enthalpies of isomers (isolated molecules, 298.15 K, ±0.6 kcal/mol):

C7H8N6S:

| isomer | ΔH relative to the lowest isomer listed (kcal/mol) |
| --- | --- |
| CCc1nsnc1/C=N/c1cn[nH]n1 | 0.0 |
| NCc1ccnc(Cc2nnns2)n1 | 0.4 |

C6H8ClNO:

| isomer | ΔH relative to the lowest isomer listed (kcal/mol) |
| --- | --- |
| NC(=O)[C@H]1CCC=C1Cl | 0.0 |
| CC(=O)N/C=C/C=C\Cl | 13.6 |
| N#C[C@H](CC=O)CCCl | 16.1 |
| NC[C@H](Cl)c1ccco1 | 20.5 |
| N#CC/C=C/[C@H](O)CCl | 23.4 |
| CC(=O)/C=C/C=N/CCl | 29.8 |
| O=C(CC1CC1)/N=C\Cl | 33.6 |
| N#C[C@](O)(Cl)CC1CC1 | 34.4 |
| CC(=O)NCC=C=CCl | 35.2 |
| N#C[C@H](CCCl)[C@@H]1CO1 | 37.8 |
| CC#CCN(C=O)CCl | 40.7 |
| C#CC[C@H](CCCl)N=O | 96.3 |

C10H9N3O2:

| isomer | ΔH relative to the lowest isomer listed (kcal/mol) |
| --- | --- |
| CC(=O)c1ccc2nc(C(N)=O)[nH]c2c1 | 0.0 |
| CC(=O)Nc1nccc(-c2ccco2)n1 | 28.2 |
| N#Cc1ccc(C/C(=N\O)C(N)=O)cc1 | 53.6 |